Acidities of C#CCSCOC(C)=O, computed (gas phase, 298.15 K, ±0.5 kcal/mol)

ion formed,atom,deprotonation enthalpy (kcal/mol)
C#CCSCOC([CH2-])=O,C,361.4
[C-]#CCSCOC(C)=O,C,368.5